## Bond strengths, computed (isolated molecules, 298.15 K, ±2 kJ/mol)

### CC(=O)Oc1nc(-c2ccccc2)co1

{"bond": "C-O", "radicals_formed": "C[C]=O (acetyl radical) + [O]c1nc(-c2ccccc2)co1", "bond_dissociation_enthalpy_kj_per_mol": 253}
{"bond": "C-C", "radicals_formed": "[CH3] (methyl radical) + O=[C]Oc1nc(-c2ccccc2)co1", "bond_dissociation_enthalpy_kj_per_mol": 398}
{"bond": "C-H", "radicals_formed": "[CH2]C(=O)Oc1nc(-c2ccccc2)co1 + [H] (hydrogen atom)", "bond_dissociation_enthalpy_kj_per_mol": 413}
{"bond": "C-O", "radicals_formed": "CC([O])=O + [c]1nc(-c2ccccc2)co1", "bond_dissociation_enthalpy_kj_per_mol": 443}
{"bond": "C-H", "radicals_formed": "CC(=O)Oc1nc(-c2[c]cccc2)co1 + [H] (hydrogen atom)", "bond_dissociation_enthalpy_kj_per_mol": 470}
{"bond": "C-H", "radicals_formed": "CC(=O)Oc1nc(-c2c[c]ccc2)co1 + [H] (hydrogen atom)", "bond_dissociation_enthalpy_kj_per_mol": 472}
{"bond": "C-H", "radicals_formed": "CC(=O)Oc1nc(-c2cc[c]cc2)co1 + [H] (hydrogen atom)", "bond_dissociation_enthalpy_kj_per_mol": 473}
{"bond": "C-H", "radicals_formed": "CC(=O)Oc1nc(-c2ccccc2)[c]o1 + [H] (hydrogen atom)", "bond_dissociation_enthalpy_kj_per_mol": 507}
{"bond": "C-C", "radicals_formed": "CC(=O)Oc1n[c]co1 + [c]1ccccc1 (phenyl radical)", "bond_dissociation_enthalpy_kj_per_mol": 529}

### CC(=O)Oc1nc(Br)co1

{"bond": "C-O", "radicals_formed": "C[C]=O (acetyl radical) + [O]c1nc(Br)co1", "bond_dissociation_enthalpy_kj_per_mol": 256}
{"bond": "C-Br", "radicals_formed": "CC(=O)Oc1n[c]co1 + [Br] (bromine atom)", "bond_dissociation_enthalpy_kj_per_mol": 357}
{"bond": "C-C", "radicals_formed": "[CH3] (methyl radical) + O=[C]Oc1nc(Br)co1", "bond_dissociation_enthalpy_kj_per_mol": 401}
{"bond": "C-H", "radicals_formed": "[CH2]C(=O)Oc1nc(Br)co1 + [H] (hydrogen atom)", "bond_dissociation_enthalpy_kj_per_mol": 413}
{"bond": "C-O", "radicals_formed": "CC([O])=O + Brc1co[c]n1", "bond_dissociation_enthalpy_kj_per_mol": 445}
{"bond": "C-H", "radicals_formed": "CC(=O)Oc1nc(Br)[c]o1 + [H] (hydrogen atom)", "bond_dissociation_enthalpy_kj_per_mol": 516}

### CC(=O)Oc1nc(C#N)co1

{"bond": "C-O", "radicals_formed": "C[C]=O (acetyl radical) + N#Cc1coc([O])n1", "bond_dissociation_enthalpy_kj_per_mol": 276}
{"bond": "C-C", "radicals_formed": "[CH3] (methyl radical) + N#Cc1coc(O[C]=O)n1", "bond_dissociation_enthalpy_kj_per_mol": 404}
{"bond": "C-H", "radicals_formed": "[CH2]C(=O)Oc1nc(C#N)co1 + [H] (hydrogen atom)", "bond_dissociation_enthalpy_kj_per_mol": 413}
{"bond": "C-O", "radicals_formed": "CC([O])=O + N#Cc1co[c]n1", "bond_dissociation_enthalpy_kj_per_mol": 447}
{"bond": "C-H", "radicals_formed": "CC(=O)Oc1nc(C#N)[c]o1 + [H] (hydrogen atom)", "bond_dissociation_enthalpy_kj_per_mol": 514}
{"bond": "C-C", "radicals_formed": "CC(=O)Oc1n[c]co1 + [C]#N", "bond_dissociation_enthalpy_kj_per_mol": 574}

### CC(=O)Oc1nc(C(=O)O)co1

{"bond": "C-O", "radicals_formed": "C[C]=O (acetyl radical) + [O]c1nc(C(=O)O)co1", "bond_dissociation_enthalpy_kj_per_mol": 269}
{"bond": "C-C", "radicals_formed": "[CH3] (methyl radical) + O=[C]Oc1nc(C(=O)O)co1", "bond_dissociation_enthalpy_kj_per_mol": 404}
{"bond": "C-H", "radicals_formed": "[CH2]C(=O)Oc1nc(C(=O)O)co1 + [H] (hydrogen atom)", "bond_dissociation_enthalpy_kj_per_mol": 416}
{"bond": "C-O", "radicals_formed": "CC([O])=O + O=C(O)c1co[c]n1", "bond_dissociation_enthalpy_kj_per_mol": 447}
{"bond": "C-O", "radicals_formed": "CC(=O)Oc1nc([C]=O)co1 + [OH] (hydroxyl radical)", "bond_dissociation_enthalpy_kj_per_mol": 460}
{"bond": "O-H", "radicals_formed": "CC(=O)Oc1nc(C([O])=O)co1 + [H] (hydrogen atom)", "bond_dissociation_enthalpy_kj_per_mol": 465}
{"bond": "C-C", "radicals_formed": "CC(=O)Oc1n[c]co1 + O=[C]O", "bond_dissociation_enthalpy_kj_per_mol": 467}
{"bond": "C-H", "radicals_formed": "CC(=O)Oc1nc(C(=O)O)[c]o1 + [H] (hydrogen atom)", "bond_dissociation_enthalpy_kj_per_mol": 516}